**Proton affinities (computed, isolated molecules, 298.15 K, ±0.6 kcal/mol)**

**CC(C)c1cccc(C(=O)OCC(F)(F)F)c1**

| ion formed | atom | proton affinity (kcal/mol) |
| --- | --- | --- |
| CC(C)c1cccc(C(=[OH+])OCC(F)(F)F)c1 | O | 197.5 |

**NCC1CC(=O)N(N)C1**

| ion formed | atom | proton affinity (kcal/mol) |
| --- | --- | --- |
| NCC1CC(=[OH+])N(N)C1 | O | 222.8 |
| NN1CC(C[NH3+])CC1=O | N | 220.2 |
| NCC1CC(=O)N([NH3+])C1 | N | 217.8 |

**C=CCCOC(=S)Cc1ccc(C(F)(F)F)cc1**

| ion formed | atom | proton affinity (kcal/mol) |
| --- | --- | --- |
| C=CCCOC(=[SH+])Cc1ccc(C(F)(F)F)cc1 | S | 205.6 |
| C=CCC[OH+]C(=S)Cc1ccc(C(F)(F)F)cc1 | O | 180.1 |